Conformers (computed, isolated molecules, atoms numbered as in the SMILES, hydrogens last, from a machine-learned potential, ±0.1 kcal/mol)

CO[C@@H]1CC[C@](C(C)=O)([C@H](N)Cl)CC1

conformer: shape | energy above the lowest (kcal/mol)
1: C1-O2-C3-C4 -168°; C5-C6-C7-C8 -2°; C5-C6-C10-N11 -168°; C6-C10-N11-H27 -178°; O2 on C3 equatorial; C7 on C6 equatorial; C10 on C6 axial; hydrogen bond N11-H···O9 2.11 Å | 0.00
2: C1-O2-C3-C4 -71°; C5-C6-C7-C8 0°; C5-C6-C10-N11 -168°; C6-C10-N11-H27 -52°; O2 on C3 equatorial; C7 on C6 equatorial; C10 on C6 axial; hydrogen bond N11-H···O9 2.10 Å | 0.09
3: C1-O2-C3-C4 -70°; C5-C6-C7-C8 120°; C5-C6-C10-N11 -62°; C6-C10-N11-H27 173°; O2 on C3 equatorial; C7 on C6 equatorial; C10 on C6 axial | 4.32
4: C1-O2-C3-C4 -173°; C5-C6-C7-C8 -1°; C5-C6-C10-N11 -171°; C6-C10-N11-H27 -177°; hydrogen bond N11-H···O9 2.10 Å | 4.67
5: C1-O2-C3-C4 -159°; C5-C6-C7-C8 -67°; C5-C6-C10-N11 -61°; C6-C10-N11-H27 176° | 4.84

CCO[C@H]1C[C@H]2CCN[C@@H](C=O)[C@@H]2S1

1: C1-C2-O3-C4 -178°; C2-O3-C4-C5 172°; N9-C10-C11-O12 18°; C5 on C6 equatorial; C11 on C10 equatorial; S14 on C13 equatorial | 0.00
2: C1-C2-O3-C4 -76°; C2-O3-C4-C5 173°; N9-C10-C11-O12 -17°; C5 on C6 equatorial; C11 on C10 equatorial; S14 on C13 equatorial | 1.16
3: C1-C2-O3-C4 -77°; C2-O3-C4-C5 173°; N9-C10-C11-O12 19°; C5 on C6 equatorial; C11 on C10 equatorial; S14 on C13 equatorial | 1.42
4: C1-C2-O3-C4 69°; C2-O3-C4-C5 154°; N9-C10-C11-O12 -16°; C5 on C6 equatorial; C11 on C10 equatorial; S14 on C13 equatorial | 1.73
5: C1-C2-O3-C4 69°; C2-O3-C4-C5 153°; N9-C10-C11-O12 18°; C5 on C6 equatorial; C11 on C10 equatorial; S14 on C13 equatorial | 1.96